Bond dissociation enthalpies (computed, isolated molecules, 298.15 K, machine-learned potential, ±1.8 kJ/mol)

N#CCC#[N+][O-]:

bond: radicals formed | bond dissociation enthalpy (kJ/mol)
C-C: [C]#N + [CH2]C#[N+][O-] | 416
C-C: [CH2]C#N + [C]#[N+][O-] | 342
C-H: N#C[CH]C#[N+][O-] + hydrogen atom, [H] | 340

NC#[N+][O-]:

C-N: amino radical, [NH2] + [C]#[N+][O-] | 364
N-H: [NH]C#[N+][O-] + hydrogen atom, [H] | 331

O=C(O)CC#[N+][O-]:

O-H: [O]C(=O)CC#[N+][O-] + hydrogen atom, [H] | 463
C-O: O=[C]CC#[N+][O-] + hydroxyl radical, [OH] | 459
C-C: [CH2]C(=O)O + [C]#[N+][O-] | 368
C-H: O=C(O)[CH]C#[N+][O-] + hydrogen atom, [H] | 344
C-C: O=[C]O + [CH2]C#[N+][O-] | 313

[O-][N+]#CB(O)O:

B-O: [O-][N+]#C[B]O + hydroxyl radical, [OH] | 613
C-B: [C]#[N+][O-] + O[B]O | 502
O-H: [O]B(O)C#[N+][O-] + hydrogen atom, [H] | 491